# Computed proton affinities of CCc1ccc2cccc(C(N)=O)c2c1 (isolated molecules, 298.15 K, ±0.6 kcal/mol)

ion formed	atom	proton affinity (kcal/mol)
CCc1ccc2cccc(C(N)=[OH+])c2c1	O	217.7